**Bond dissociation enthalpy by substituent, calculated (gas phase, 298.15 K, ±3 kJ/mol)**

{"substituent": "methylsulfinyl", "molecule": "CS(=O)COCOCc1cccs1", "product": "CS(=O)COC[O] + [CH2]c1cccs1", "bond_dissociation_enthalpy_kj_per_mol": 288}
{"substituent": "methylthio", "molecule": "CSCOCOCc1cccs1", "product": "CSCOC[O] + [CH2]c1cccs1", "bond_dissociation_enthalpy_kj_per_mol": 292}
{"substituent": "benzyl", "molecule": "c1ccc(CCOCOCc2cccs2)cc1", "product": "[O]COCCc1ccccc1 + [CH2]c1cccs1", "bond_dissociation_enthalpy_kj_per_mol": 293}
{"substituent": "4-aminophenyl", "molecule": "Nc1ccc(COCOCc2cccs2)cc1", "product": "Nc1ccc(COC[O])cc1 + [CH2]c1cccs1", "bond_dissociation_enthalpy_kj_per_mol": 295}
{"substituent": "acetoxy", "molecule": "CC(=O)OCOCOCc1cccs1", "product": "CC(=O)OCOC[O] + [CH2]c1cccs1", "bond_dissociation_enthalpy_kj_per_mol": 297}

{"substituent": "ethynyl", "molecule": "C#CCC(=O)Nc1cccc(C(=O)OC)c1", "product": "C#C[CH]C(=O)Nc1cccc(C(=O)OC)c1 + [H]", "bond_dissociation_enthalpy_kj_per_mol": 361}
{"substituent": "methoxy", "molecule": "COCC(=O)Nc1cccc(C(=O)OC)c1", "product": "CO[CH]C(=O)Nc1cccc(C(=O)OC)c1 + [H]", "bond_dissociation_enthalpy_kj_per_mol": 371}
{"substituent": "bromo", "molecule": "COC(=O)c1cccc(NC(=O)CBr)c1", "product": "COC(=O)c1cccc(NC(=O)[CH]Br)c1 + [H]", "bond_dissociation_enthalpy_kj_per_mol": 393}
{"substituent": "tert-butyl", "molecule": "COC(=O)c1cccc(NC(=O)CC(C)(C)C)c1", "product": "COC(=O)c1cccc(NC(=O)[CH]C(C)(C)C)c1 + [H]", "bond_dissociation_enthalpy_kj_per_mol": 396}
{"substituent": "isopropyl", "molecule": "COC(=O)c1cccc(NC(=O)CC(C)C)c1", "product": "COC(=O)c1cccc(NC(=O)[CH]C(C)C)c1 + [H]", "bond_dissociation_enthalpy_kj_per_mol": 397}